Calculated isomers of C12H8N4O2S (gas phase, 298.15 K, from a machine-learned potential, ±1.2 kJ/mol)

isomer,enthalpy above the lowest of these (kJ/mol)
O=C(C/N=C/c1cccc2sncc12)c1cnno1,0
O=C(C/N=C\c1cccc2sncc12)c1cnno1,22